# Conformers of COC[C@@H](c1nnns1)[C@@]1(NO)CCC[C@H]2CCO[C@@]21OC, computed (isolated molecules, atoms numbered as in the SMILES, hydrogens last, ±0.4 kJ/mol)

| conformer | shape | relative energy (kJ/mol) |
| --- | --- | --- |
| 1 | C1-O2-C3-C4 -175°; O2-C3-C4-C5 61°; C3-C4-C5-N6 -117°; C3-C4-C10-N11 -78°; C4-C10-N11-O12 51°; C4 on C10 equatorial; N11 on C10 axial; C17 on C16 equatorial; O19 on C20 equatorial; O21 on C20 axial | 0.0 |
| 2 | C1-O2-C3-C4 81°; O2-C3-C4-C5 59°; C3-C4-C5-N6 84°; C3-C4-C10-N11 -156°; C4-C10-N11-O12 -40°; C4 on C10 equatorial; N11 on C10 axial; C17 on C16 equatorial; O19 on C20 equatorial; O21 on C20 axial; hydrogen bond N11-H···N6 2.28 Å; hydrogen bond O12-H···O19 2.08 Å | 6.4 |
| 3 | C1-O2-C3-C4 170°; O2-C3-C4-C5 162°; C3-C4-C5-N6 -119°; C3-C4-C10-N11 72°; C4-C10-N11-O12 60°; hydrogen bond N11-H···O2 2.06 Å | 12.1 |
| 4 | C1-O2-C3-C4 177°; O2-C3-C4-C5 -71°; C3-C4-C5-N6 85°; C3-C4-C10-N11 -66°; C4-C10-N11-O12 -86°; C4 on C10 equatorial; N11 on C10 axial; C17 on C16 equatorial; O19 on C20 equatorial; O21 on C20 axial; hydrogen bond N11-H···O2 2.11 Å; hydrogen bond O12-H···N6 1.88 Å | 15.4 |
| 5 | C1-O2-C3-C4 84°; O2-C3-C4-C5 71°; C3-C4-C5-N6 78°; C3-C4-C10-N11 -46°; C4-C10-N11-O12 180°; hydrogen bond N11-H···N6 2.29 Å | 23.5 |